Calculated reaction energies (isolated molecules, 298.15 K, from a machine-learned potential, ±0.6 kcal/mol):

{"reaction": "CN(C)Cn1ccnn1 + ClCl (chlorine) ⇌ CN(C)Cn1cc(Cl)nn1 + Cl (hydrogen chloride)", "heat_of_reaction_kcal_per_mol": -26.3}
{"reaction": "CN(C)Cn1ccnn1 + ClCl (chlorine) ⇌ CN(C)Cn1nncc1Cl + Cl (hydrogen chloride)", "heat_of_reaction_kcal_per_mol": -25.2}
{"reaction": "CN(C)Cn1ccnn1 + O[N+](=O)[O-] (nitric acid) ⇌ CN(C)Cn1cc([N+](=O)[O-])nn1 + O (water)", "heat_of_reaction_kcal_per_mol": -24.9}
{"reaction": "CN(C)Cn1ccnn1 + ClCl (chlorine) ⇌ CN(CCl)Cn1ccnn1 + Cl (hydrogen chloride)", "heat_of_reaction_kcal_per_mol": -32.2}
{"reaction": "CN(C)c1cc[nH]c1 + O[N+](=O)[O-] (nitric acid) ⇌ CN(C)c1cc[nH]c1[N+](=O)[O-] + O (water)", "heat_of_reaction_kcal_per_mol": -31.7}
{"reaction": "CN(C)c1cc[nH]c1 + O[N+](=O)[O-] (nitric acid) ⇌ CN(C)c1c[nH]c([N+](=O)[O-])c1 + O (water)", "heat_of_reaction_kcal_per_mol": -32.1}
{"reaction": "CN(C)c1cc[nH]c1 + ClCl (chlorine) ⇌ CN(C)c1cc[nH]c1Cl + Cl (hydrogen chloride)", "heat_of_reaction_kcal_per_mol": -26.2}
{"reaction": "CN(C)c1cc[nH]c1 + ClCl (chlorine) ⇌ CN(CCl)c1cc[nH]c1 + Cl (hydrogen chloride)", "heat_of_reaction_kcal_per_mol": -34.2}
{"reaction": "CN(C)c1ccnnc1 + ClCl (chlorine) ⇌ CN(C)c1ccnnc1Cl + Cl (hydrogen chloride)", "heat_of_reaction_kcal_per_mol": -26.4}
{"reaction": "CN(C)c1ccnnc1 + ClCl (chlorine) ⇌ CN(CCl)c1ccnnc1 + Cl (hydrogen chloride)", "heat_of_reaction_kcal_per_mol": -31.6}
{"reaction": "CN(C)c1ccnnc1 + ClCl (chlorine) ⇌ CN(C)c1cnnc(Cl)c1 + Cl (hydrogen chloride)", "heat_of_reaction_kcal_per_mol": -30.0}
{"reaction": "CN(C)c1ccnnc1 + O[N+](=O)[O-] (nitric acid) ⇌ CN(C)c1ccnnc1[N+](=O)[O-] + O (water)", "heat_of_reaction_kcal_per_mol": -22.9}
{"reaction": "CN(C)c1cn[nH]c1 + O[N+](=O)[O-] (nitric acid) ⇌ CN(C)c1cn[nH]c1[N+](=O)[O-] + O (water)", "heat_of_reaction_kcal_per_mol": -27.0}
{"reaction": "CN(C)c1cn[nH]c1 + ClCl (chlorine) ⇌ CN(C)c1c[nH]nc1Cl + Cl (hydrogen chloride)", "heat_of_reaction_kcal_per_mol": -27.6}
{"reaction": "CN(C)c1cn[nH]c1 + O[N+](=O)[O-] (nitric acid) ⇌ CN(C)c1c[nH]nc1[N+](=O)[O-] + O (water)", "heat_of_reaction_kcal_per_mol": -21.4}
{"reaction": "CN(C)c1cn[nH]c1 + ClCl (chlorine) ⇌ CN(CCl)c1cn[nH]c1 + Cl (hydrogen chloride)", "heat_of_reaction_kcal_per_mol": -33.8}
{"reaction": "CN(C)c1cn[nH]n1 + ClCl (chlorine) ⇌ CN(C)c1n[nH]nc1Cl + Cl (hydrogen chloride)", "heat_of_reaction_kcal_per_mol": -25.4}
{"reaction": "CN(C)c1cn[nH]n1 + O[N+](=O)[O-] (nitric acid) ⇌ CN(C)c1n[nH]nc1[N+](=O)[O-] + O (water)", "heat_of_reaction_kcal_per_mol": -22.4}
{"reaction": "CN(C)c1cn[nH]n1 + ClCl (chlorine) ⇌ CN(CCl)c1cn[nH]n1 + Cl (hydrogen chloride)", "heat_of_reaction_kcal_per_mol": -32.7}
{"reaction": "CN(C)c1cncn1C + O[N+](=O)[O-] (nitric acid) ⇌ CN(C)c1c([N+](=O)[O-])ncn1C + O (water)", "heat_of_reaction_kcal_per_mol": -29.3}
{"reaction": "CN(C)c1cncn1C + ClCl (chlorine) ⇌ CN(C)c1cnc(Cl)n1C + Cl (hydrogen chloride)", "heat_of_reaction_kcal_per_mol": -28.6}
{"reaction": "CN(C)c1cncn1C + ClCl (chlorine) ⇌ CN(C)c1c(Cl)ncn1C + Cl (hydrogen chloride)", "heat_of_reaction_kcal_per_mol": -28.4}
{"reaction": "CN(C)c1cncn1C + ClCl (chlorine) ⇌ CN(CCl)c1cncn1C + Cl (hydrogen chloride)", "heat_of_reaction_kcal_per_mol": -32.5}